Vibrations (computed, isolated molecules, harmonic)

O=C(N[C@@H]1OC[C@@H]2CCCC[C@@H]21)N[C@@H]1CCCc2ccccc21, C19H26N2O2

Vibrational wavenumbers, cm⁻¹: 14, 23, 35, 60, 69, 73, 115, 129, 144, 160, 190, 202, 215, 262, 302, 316, 321, 337, 357, 382, 386, 420, 439, 442, 468, 473, 480, 514, 549, 591, 596, 609, 636, 655, 689, 741, 748, 761, 776, 788, 795, 826, 831, 866, 874, 878, 894, 899, 899, 933, 963, 965, 972, 988, 996, 1006, 1018, 1042, 1052, 1055, 1061, 1071, 1076, 1108, 1111, 1125, 1131, 1142, 1164, 1174, 1176, 1187, 1198, 1213, 1226, 1232, 1239, 1242, 1268, 1270, 1284, 1306, 1314, 1316, 1333, 1339, 1347, 1354, 1358, 1368, 1375, 1376, 1380, 1388, 1390, 1393, 1398, 1401, 1412, 1420, 1481, 1488, 1490, 1494, 1496, 1498, 1500, 1503, 1510, 1531, 1539, 1568, 1628, 1654, 1751, 3013, 3018, 3019, 3023, 3023, 3024, 3029, 3036, 3036, 3038, 3061, 3068, 3072, 3076, 3082, 3082, 3082, 3084, 3088, 3088, 3163, 3176, 3188, 3202, 3592, 3658
Zero-point energy: 270.2 kcal/mol
Entropy at 298.15 K (vibrations below 60 cm^-1 counted as 60): 609.6 J/(mol K)
Rotational constants (GHz): 0.561, 0.121, 0.114

O=C(N[C@@H]1CCCc2ccccc2C1)C1CCCC1, C17H23NO

Vibrational wavenumbers, cm⁻¹: 5, 16, 33, 48, 66, 105, 124, 182, 202, 212, 241, 284, 289, 325, 329, 343, 370, 402, 419, 449, 474, 512, 532, 542, 586, 620, 651, 694, 738, 758, 766, 766, 811, 842, 855, 864, 883, 887, 891, 902, 925, 940, 949, 962, 966, 989, 998, 999, 1033, 1053, 1066, 1083, 1092, 1096, 1106, 1120, 1143, 1166, 1175, 1176, 1199, 1212, 1227, 1233, 1248, 1249, 1254, 1271, 1298, 1304, 1314, 1326, 1328, 1336, 1343, 1350, 1355, 1357, 1376, 1389, 1393, 1399, 1421, 1476, 1486, 1488, 1492, 1493, 1494, 1497, 1501, 1515, 1531, 1540, 1629, 1654, 1731, 2996, 3015, 3017, 3031, 3034, 3041, 3049, 3051, 3053, 3061, 3064, 3078, 3081, 3100, 3105, 3109, 3111, 3125, 3167, 3176, 3190, 3205, 3642
Zero-point energy: 233.4 kcal/mol
Entropy at 298.15 K (vibrations below 60 cm^-1 counted as 60): 553.9 J/(mol K)
Rotational constants (GHz): 0.835, 0.173, 0.153

O=C(N[C@@H]1CCCc2cnoc21)[C@@H]1CCCCOC1, C14H20N2O3

Vibrational wavenumbers, cm⁻¹: 16, 31, 45, 63, 77, 104, 152, 176, 192, 218, 233, 259, 279, 305, 316, 341, 362, 396, 416, 441, 466, 476, 522, 544, 595, 636, 660, 670, 697, 748, 762, 798, 854, 865, 869, 891, 903, 906, 912, 932, 934, 954, 960, 996, 1026, 1029, 1058, 1073, 1085, 1109, 1122, 1138, 1150, 1165, 1182, 1192, 1202, 1212, 1227, 1231, 1248, 1265, 1280, 1289, 1298, 1319, 1337, 1345, 1350, 1363, 1368, 1378, 1379, 1388, 1400, 1405, 1415, 1432, 1434, 1481, 1490, 1495, 1498, 1501, 1503, 1505, 1518, 1524, 1546, 1688, 1727, 3001, 3024, 3029, 3031, 3033, 3036, 3037, 3039, 3044, 3045, 3070, 3079, 3082, 3085, 3091, 3096, 3098, 3116, 3244, 3646
Zero-point energy: 210.5 kcal/mol
Entropy at 298.15 K (vibrations below 60 cm^-1 counted as 60): 551.6 J/(mol K)
Rotational constants (GHz): 0.958, 0.165, 0.150